Electron affinities of radicals (calculated, isolated molecules, 298.15 K, ±0.5 kcal/mol)

radical: anion | electron affinity (kcal/mol)
[CH2]C(=O)NC1C=CC=C1: [CH2-]C(=O)NC1C=CC=C1 | 39.3
CC(=O)[CH]C1C=CC=C1: CC(=O)[CH-]C1C=CC=C1 | 43.7
[CH2]C(=O)C1C=CC=C1: [CH2-]C(=O)C1C=CC=C1 | 45.6
[CH2]C(=O)CC1C=CC=C1: [CH2-]C(=O)CC1C=CC=C1 | 46.7
CC(=O)[C]1C=CC=C1: CC(=O)[c-]1cccc1 | 58.6
CC(=O)[N]C1C=CC=C1: CC(=O)[N-]C1C=CC=C1 | 65.2